Computed bonds broken and formed (gas phase, 298.15 K, bond dissociation enthalpies in kcal/mol, ±0.5 kcal/mol):

CCC(=NCC1CO1)OC + hydrogen, [H][H] -> COC(C)=NCC1CO1 + methane, C; broken C-C in CCC(=NCC1CO1)OC 83.5, H-H in hydrogen, [H][H] 104.1; formed C-H in COC(C)=NCC1CO1 96.3, C-H in methane, C 104.7; ΔH 187.6 - 201.0 = -13.4 kcal/mol

CCCC(=O)NCNC(C)=O + ammonia, N -> methylamine, CN + CCCC(=O)NCNC=O; broken C-C in CCCC(=O)NCNC(C)=O 89.6, N-H in ammonia, N 107.2; formed C-N in methylamine, CN 84.2, C-H in CCCC(=O)NCNC=O 94.7; ΔH 196.8 - 178.9 = 17.9 kcal/mol

BrN1CCC(Cc2ccccc2)CC1 + chlorine, ClCl -> hydrogen chloride, Cl + Clc1ccc(CC2CCN(Br)CC2)cc1; broken H-C in BrN1CCC(Cc2ccccc2)CC1 112.9, Cl-Cl in chlorine, ClCl 57.8; formed H-Cl in hydrogen chloride, Cl 103.0, C-Cl in Clc1ccc(CC2CCN(Br)CC2)cc1 95.8; ΔH 170.7 - 198.8 = -28.1 kcal/mol

CC(=N)CCl + water, O -> CC(CCl)=NO + hydrogen, [H][H]; broken N-H in CC(=N)CCl 92.1, O-H in water, O 118.6; formed N-O in CC(CCl)=NO 63.3, H-H in hydrogen, [H][H] 104.1; ΔH 210.7 - 167.4 = 43.3 kcal/mol